Isomers, calculated (gas phase, 298.15 K):

**C5H9N3OS (±0.5 kcal/mol)**

| isomer | ΔH relative to the lowest isomer listed (kcal/mol) |
| --- | --- |
| CC(C)OCc1nnsn1 | 44.6 |
| C[S@](=O)c1cc(CN)n[nH]1 | 49.9 |
| CNCSc1cnoc1N | 54.5 |
| C=C(C)NC(=S)NC(N)=O | 0.0 |

**C15H27NO3S2 (±0.3 kcal/mol)**

| isomer | ΔH relative to the lowest isomer listed (kcal/mol) |
| --- | --- |
| O=S(=O)(NC1(CO)CCCCC1)[C@]12CCCC[C@@H]1CSC2 | 6.3 |
| O=S(=O)(NC1(CO)CCCCC1)[C@]12CCCC[C@H]1CSC2 | 0.0 |

**C13H8N2O2 (±0.7 kcal/mol)**

| isomer | ΔH relative to the lowest isomer listed (kcal/mol) |
| --- | --- |
| C#Cc1cc(-c2ccccc2)nc(C(=O)O)n1 | 0.0 |
| N#Cc1ccc(-c2ccc([N+](=O)[O-])cc2)cc1 | 33.3 |

**C10H12N2O2 (±0.2 kcal/mol)**

| isomer | ΔH relative to the lowest isomer listed (kcal/mol) |
| --- | --- |
| CC(=O)O[C@H]1N[C@@H]1c1ccc(N)cc1 | 1.1 |
| CC(=O)O[C@H]1N[C@H]1c1ccc(N)cc1 | 0.0 |

**C9H13BrN4OS (±0.3 kcal/mol)**

| isomer | ΔH relative to the lowest isomer listed (kcal/mol) |
| --- | --- |
| C=C[C@]1(S)c2n[nH]nc2OC[C@H](Br)[C@H]1NC | 1.5 |
| C=C[C@]1(S)c2n[nH]nc2OC[C@@H](Br)[C@H]1NC | 0.0 |
| C=C[C@]1(S)c2n[nH]nc2OC[C@@H](Br)[C@@H]1NC | 0.9 |
| C=C[C@]1(S)c2n[nH]nc2OC[C@H](Br)[C@@H]1NC | 0.9 |

**C6H9Cl (±0.17 kcal/mol)**

| isomer | ΔH relative to the lowest isomer listed (kcal/mol) |
| --- | --- |
| C=C(C)/C(C)=C/Cl | 0.0 |
| C=C(C)/C(C)=C\Cl | 3.7 |